Molecules heated until they break, 1.5 ps at each temperature, computed

SMILES,first breaks at (K),bonds broken,pieces
N/N=N/[SiH2]C12CC3CC(C1)CC([SiH2]/N=N/N)(C3)C2,1800,N–N and N–Si,"C10H20N3Si2, H2N and N2 (nitrogen)"
O=S(=O)(BNNO)BNNO,1800,2 B–S and N–O,BH5N2O2 and BH3N2SO2
C=COC(=O)[SiH]1O[SiH](C(=O)OC=C)O[Si](C(=O)OC=C)(C(=O)OC=C)O1,3200,"C–H, 2 C–O and C–Si","C9H12O10Si3, C2H2 and CO (carbon monoxide)"
COC1CC12CC2ON,3200,"2 C–C, C–O and N–O","C5H6O2, CH3 and H2N"
O=[N+]([O-])PNNNc1cc(NNNP[N+](=O)[O-])c(NNNP[N+](=O)[O-])c(NNNP[N+](=O)[O-])c1NNNP[N+](=O)[O-],1800,N–N,C6H18N17O8P4 and PH3N3O2
NSNC1CC12CC2NSN,3200,"3 C–C, C–N and 2 N–S","C2H4N, C3H3, H2NS, H2N and HNS"
BNC(=O)POC(=O)CC#CC(=O)OSSBr,3200,"2 C–C, C–O, C–P and O–S","CH3BNO, C3H2, PHO, CO2, S2Br and CO"
CC(C)(C)C(F)(F)[SiH2][SiH](C(F)(F)C(C)(C)C)C(F)(F)C(C)(C)C,3200,"C–C, C–F, C–Si and Si–H","C6H11F5Si2, C5H9F, C4H9 and H"
FC(F)(F)/C=C/[SiH2]c1cscc1[SiH2]/C=C/C(F)(F)F,4000,C~C and C~S,C5H5F3SSi and C5H5F3Si
CC1CC(SSC#N)CC(C(C)(C)C(C)(C)/C=C/C(=O)O)C1,3200,C–C,C11H18NS2 and C6H9O2
O=CSBB1NBNB(P)N1Br,3200,Br–N and B–P,CH5B4N3OS and PH2Br
BCNNB1N(NC23CC(PCl)(C2)C3)BN(O)B(C(C)(C)SC(F)(F)F)N1C/C=C/C(=O)O,3200,2 C–H and C–S,"C13H25B4ClN6O3P, CHF3S and H"

---

| SMILES | first breaks at (K) | bonds broken | pieces |
| --- | --- | --- | --- |
| [N-]=[N+]=NBNNc1cc2ccc3c(NNBN=[N+]=[N-])cc(NNBN=[N+]=[N-])c4ccc(c1NNBN=[N+]=[N-])c2c34 | 2500 | N–N | C16H16B3N16 and BH2N4 |
| O=C(NOP)C1CC(C(=O)NOP)C1 | 3200 | 3 C–C, C–H, N–O and P–H | C3H6NO2P, C2H2, CHNO, PHO and 2 H |
| C=CC12CC(C34CC5CC(C3)CC(C36CC(C=C)(C3)C6)(C5)C4)(C1)C2 | 4000 | 10 C–C and C–H | C14H17, 2 C5H7 and H |
| BC1C(C#CSSc2ccc(C(=O)O)cc2)CC1NBc1ccccc1 | 3200 | 2 C–C | C11H9BO2S2 and C8H10BN |
| O=C(O)ONC1COCCOC(NOC(=O)O)CO1 | 3200 | 2 C–C, 2 C–O, N–H and 2 N–O | C3H5N2O, C2H4O, CH2O3, CH2O, CO2 and HO |
| Cc1ccc2c(c1)C1c3ccccc3C2(C)c2cc(C)ccc21 | 4000 | C–C | C22H17 and CH3 |
| CONNC12CC3CC(NNOC)(C1)CC(NNOC)(C3)C2 | 2500 | 2 C–N, 4 N–H and 2 N–O | C11H18N2O, 2 CH4O, 2 N2 (nitrogen) and 2 H |
| CC(C)(C=O)C(C)(C)C(=O)C1CC12CC2C(=O)C(C)(C)C(C)(C)C=O | 4000 | 8 C–C and 3 C–H | C6H9O, C6H7O, C4H6O, C2H4, 2 CH3 and CO |

---

| SMILES | first breaks at (K) | bonds broken | pieces |
| --- | --- | --- | --- |
| O=C(O)C=Cc1ccc2c(C=CC(=O)O)c(C=CC(=O)O)cc(C=CC(=O)O)c2c1 | 4000 | C–H | C22H15O8 and H |
| NC#COC(=O)C12CC(C(=O)OC#CN)(C1)C2 | 3200 | 3 C–C, C–O and C≡C | C8H8NO2, CH2N and 2 CO |
| [SiH3]C1CC([SiH3])CC([SiH3])C1 | 2500 | 2 C–C and C–Si | C4H9Si, C2H6Si and H3Si |
| CNC(=O)C12CC3CC(C1)CC(C(=O)NC)(C3)C2 | 3200 | C–C and C–N | C12H18NO, CH4N and CO |
| O=C(O)c1ccc(P2(C(F)(F)F)=N[PH2]=N[PH](C#CBr)=N2)cc1 | 4000 | C–O | C10H7BrF3N3OP3 and HO |
| c1ccc(NNNNNc2ccccc2)cc1 | 2500 | N–N | C6H8N3 and C6H7N2 |
| N#C[SiH2]SSC12CC([N+](=O)[O-])(C1)C2 | 3200 | 4 C–C, C–N, N–O, Si–H and S–S | C3H4, CH2NSSi, CH2O, CS and NO |
| C=C[SiH2]N1B(N=NBr)N(Cl)BN([N+](=O)[O-])B1C(=O)OPSN | 1000 | Br–N and B–N | C3H9B3BrClN5O4PSSi and N2 |
| [N-]=[N+]=NNC(=O)C#CC12CC(c3cc([SiH2]P/N=N/C4CCCCC4)c(SSNC45CC(C(=O)O)(C4)C5)s3)(C1)C2 | 1800 | C–N and N=N | C24H29N3O3PS3Si, HN2 and N2 (nitrogen) |
| C1CCCCC1 | 4000 | 3 C–H | C6H9 and 3 H |
| O=C(NOOC(F)(F)F)C(SSO)SSC1CCCCC1 | 2500 | 2 C–S and O–O | C6H11, C2H3NO3S2, CF3O and S2 |
| CC(C)(OONN[SiH3])C1COC(C(C)(C)OONN[SiH3])COC(C(C)(C)OONN[SiH3])CO1 | 1000 | N–H and O–O | C15H38N4O8Si2 and SiH4N2O |
| COOC(=O)S(=O)(=O)C(=O)OOC | 1000 | 2 C–S and 2 O–O | 2 CH3O, 2 CO2 and SO2 |
| C(=CC1CCCC(C=Cc2ccccc2)C1)c1ccccc1 | 4000 | 2 C~C, 2 C–C and 2 C–H | C14H17, C4H3 and 2 C2H2 |
| FC(F)(F)c1ccc(NC2CC23CC3N=NC2CCCCC2)cc1 | 2500 | 2 C–N | C12H11F3N, C6H11 and N2 |
| NC1CC(N)C1N | none up to 4000 | none | C4H11N3 |
| N#CC(=O)c1ccc(P2(NNCC34CC5CC(CC(C5)C3)C4)=N[PH](NNc3ccc(NNN)cc3)=N[PH2]=N2)cc1 | 2500 | C–N | C14H19N11OP3 and C11H17 |
| O=C(OBr)OO[SiH](OOC(=O)OBr)[SiH](OOC(=O)OBr)OOC(=O)OBr | 2500 | C–O and 2 O–O | C3H2Br3O13Si2, CO2 (carbon dioxide) and BrO |
| BC12CC(C34CC5CC(CC(C5)C3)C4)(C1)C2 | 4000 | 6 C–C | C10H15B and C5H8 |
| CC(C)(C)NC(=O)C1C(C=CS)C(C2CCCCC2)C1C(C)(C)C | 4000 | C–C | C20H34NOS and CH3 |

---

SMILES                                                                                                  first breaks at (K)  bonds broken             pieces
BNC(=O)[SiH](B/N=N/C(=O)OC(=O)O)SSNNc1ccccc1                                                            2500                 N–N and S–S              C3H6B2N3O5SSi, C6H6N and HNS
O=C(/C=C/SS[SiH3])c1cc2ccc3c(C(=O)/C=C/SS[SiH3])cc(C(=O)/C=C/SS[SiH3])c4ccc(c1C(=O)/C=C/SS[SiH3])c2c34  3200                 2 C–C, C–H, C–S and S–S  C25H14O3S3Si, C2H5S2Si, SiH3S2, SiH3S, CO and H
O=C(NC(F)(F)F)[SiH2][Si](PS[N+](=O)[O-])(C1CC1)C(F)(F)F                                                 1800                 N–S                      C6H9F6NOPSSi2 and NO2
O=C(NC#CS(=O)(=O)SOOCl)ONO                                                                              1000                 O–O                      C3H3N2O6S2 and ClO